# Interaction energies of CC#CCSC and C=C (ethylene), S···C (calculated, isolated molecules, molecules kept rigid in the shapes that they have in contact, zero with the same shapes far apart, from a machine-learned potential, ±0.004 eV)

distance (Å),interaction energy (eV)
3.57,-0.067
3.77,-0.116
3.97,-0.128
4.17,-0.121
4.37,-0.107
4.67,-0.083
4.97,-0.062
5.47,-0.037
5.97,-0.022
6.97,-0.008
7.97,-0.004
9.97,-0.001